**Computed conformers (isolated molecules, atoms numbered as in the SMILES, hydrogens last, ±0.1 kcal/mol)**

OC[C@@H]1C=C(c2cccs2)C1:

| conformer | shape | ΔE (kcal/mol) |
| --- | --- | --- |
| 1 | H12-O1-C2-C3 -48°; O1-C2-C3-C4 52°; C4-C5-C6-C7 179° | 0.00 |
| 2 | H12-O1-C2-C3 65°; O1-C2-C3-C4 -71°; C4-C5-C6-C7 177° | 0.76 |
| 3 | H12-O1-C2-C3 180°; O1-C2-C3-C4 171°; C4-C5-C6-C7 177° | 0.80 |
| 4 | H12-O1-C2-C3 -46°; O1-C2-C3-C4 52°; C4-C5-C6-C7 0° | 0.85 |
| 5 | H12-O1-C2-C3 -65°; O1-C2-C3-C4 -68°; C4-C5-C6-C7 180° | 1.06 |

CS[C@@H]1CC[C@H]1c1ccncc1:

| conformer | shape | ΔE (kcal/mol) |
| --- | --- | --- |
| 1 | C1-S2-C3-C4 -177°; C5-C6-C7-C8 50° | 0.00 |
| 2 | C1-S2-C3-C4 -73°; C5-C6-C7-C8 -34° | 0.40 |
| 3 | C1-S2-C3-C4 56°; C5-C6-C7-C8 -33° | 0.50 |